Bond dissociation enthalpy by substituent, computed (gas phase, 298.15 K, ±0.02 eV):

substituent,molecule,product,bond dissociation enthalpy (eV)
formyl,O=CCOC(=O)OCCl,[CH2]C=O + [O]C(=O)OCCl,3.536
carboxy,O=C(O)COC(=O)OCCl,[CH2]C(=O)O + [O]C(=O)OCCl,3.613
mercapto,O=C(OCS)OCCl,[O]C(=O)OCCl + [CH2]S,3.682
trifluoromethyl,O=C(OCCl)OCC(F)(F)F,[O]C(=O)OCCl + [CH2]C(F)(F)F,3.847
H,COC(=O)OCCl,[CH3] + [O]C(=O)OCCl,3.887
cyanomethyl,N#CCCOC(=O)OCCl,[CH2]CC#N + [O]C(=O)OCCl,3.936